Relaxed molecules, computed positions (Å). Atoms in no particular order

atom x y z
H1 -2.595 1.267 1.174
C2 -1.082 -4.257 -1.375
C3 -0.365 -3.328 -0.749
H4 0.894 0.225 2.106
H5 0.006 3.085 3.132
O6 -0.872 -1.191 0.120
C7 -1.640 0.743 1.225
C8 -0.516 1.768 1.499
H9 1.627 1.796 1.753
H10 1.093 0.755 0.434
H11 -1.730 2.807 2.966
H12 0.427 0.107 -3.153
C13 -0.566 2.903 0.479
H14 -1.525 3.421 0.521
H15 -1.208 -1.705 -1.861
H16 -0.427 2.534 -0.535
C17 -1.446 0.016 -0.075
H18 -0.696 1.549 3.652
C19 0.831 -1.299 -1.556
C20 0.853 1.091 1.444
H21 0.331 -3.593 0.036
C22 2.990 -0.991 -1.441
H23 -1.778 -3.994 -2.161
H24 3.154 0.476 -3.034
O25 -1.725 0.451 -1.164
C26 -0.457 -1.877 -1.092
H27 3.962 -1.188 -1.026
C28 1.135 -0.380 -2.506
C29 2.550 -0.180 -2.433
H30 0.222 3.628 0.696
C31 -0.749 2.334 2.897
H32 -1.672 0.018 2.038
H33 -0.988 -5.303 -1.121
O34 1.960 -1.685 -0.893

Bonds of each atom but hydrogen, with their lengths:
C2: C3 1.330, H23 1.082, H33 1.080
C3: C2 1.330, H21 1.082, C26 1.494
O6: C17 1.351, C26 1.453
C7: H1 1.091, C8 1.546, C17 1.502, H32 1.090
C8: C7 1.546, C13 1.527, C20 1.528, C31 1.526
C13: C8 1.527, H14 1.091, H16 1.088, H30 1.093
C17: O6 1.351, C7 1.502, O25 1.205
C19: C26 1.486, C28 1.356, O34 1.365
C20: H4 1.091, C8 1.528, H9 1.092, H10 1.091
C22: H27 1.075, C29 1.355, O34 1.358
O25: C17 1.205
C26: C3 1.494, O6 1.453, H15 1.089, C19 1.486
C28: H12 1.076, C19 1.356, C29 1.431
C29: C22 1.355, H24 1.075, C28 1.431
C31: H5 1.091, C8 1.526, H11 1.091, H18 1.090
O34: C19 1.365, C22 1.358

Double bonds: C2=C3, C17=O25
Aromatic bonds: C19:C28, C19:O34, C22:C29, C22:O34, C28:C29

SMILES: C=C[C@@H](OC(=O)CC(C)(C)C)c1ccco1

Atoms in the order of the SMILES: C2, C3, C26, O6, C17, O25, C7, C8, C31, C13, C20, C19, C28, C29, C22, O34

atom x y z
F1 -2.006 -2.479 -0.192
C2 -0.787 -1.898 -0.072
Cl3 0.658 0.161 2.456
C4 0.294 1.810 -0.361
C5 0.423 0.302 -0.271
H6 -1.504 -0.203 -1.099
O7 1.141 2.588 -0.011
F8 -0.011 -2.383 -1.085
H9 -0.829 3.162 -0.978
H10 -1.503 -0.050 0.655
H11 2.264 0.583 0.805
H12 0.912 0.004 -1.205
H13 -0.351 -2.234 0.867
O14 -0.863 2.198 -0.927
C15 -0.928 -0.406 -0.198
H16 1.697 -1.100 0.772
C17 1.392 -0.061 0.842

Bonds of each atom but hydrogen, with their lengths:
F1: C2 1.356
C2: F1 1.356, F8 1.365, H13 1.088, C15 1.504
Cl3: C17 1.787
C4: C5 1.516, O7 1.202, O14 1.345
C5: C4 1.516, H12 1.096, C15 1.527, C17 1.520
O7: C4 1.202
F8: C2 1.365
O14: C4 1.345, H9 0.966
C15: C2 1.504, C5 1.527, H6 1.088, H10 1.089
C17: Cl3 1.787, C5 1.520, H11 1.085, H16 1.085

Double bond: C4=O7

SMILES: O=C(O)[C@@H](CCl)CC(F)F

Atoms in the order of the SMILES: O7, C4, O14, C5, C17, Cl3, C15, C2, F1, F8

atom x y z
C1 1.410 -0.930 1.783
O2 0.069 0.929 0.032
H3 -2.416 2.675 -1.380
O4 0.136 -2.452 0.462
H5 2.070 -0.888 2.652
C6 2.039 -0.207 0.632
C7 -1.811 2.257 -0.586
H8 0.784 -2.896 2.380
H9 3.084 -0.376 0.417
H10 -3.064 2.897 0.966
O11 -1.406 0.956 -3.219
H12 2.051 -2.882 1.136
H13 0.084 2.253 -1.552
C14 1.383 0.628 -0.172
H15 0.471 -0.452 2.059
N16 -0.879 -0.760 -1.828
C17 -2.161 2.371 0.692
H18 -1.558 1.946 1.479
H19 1.858 1.124 -1.011
C20 1.136 -2.390 1.478
H21 -0.523 -1.078 -0.938
C22 -0.586 1.539 -1.063
H23 -1.153 -1.431 -2.521
H24 -0.023 -3.373 0.252
C25 -0.994 0.540 -2.152

Bonds of each atom but hydrogen, with their lengths:
C1: H5 1.092, C6 1.498, H15 1.089, C20 1.516
O2: C14 1.363, C22 1.414
O4: C20 1.427, H24 0.958
C6: C1 1.498, H9 1.080, C14 1.332
C7: H3 1.082, C17 1.330, C22 1.498
O11: C25 1.217
C14: O2 1.363, C6 1.332, H19 1.084
N16: H21 1.010, H23 1.003, C25 1.345
C17: C7 1.330, H10 1.080, H18 1.079
C20: C1 1.516, O4 1.427, H8 1.092, H12 1.094
C22: O2 1.414, C7 1.498, H13 1.094, C25 1.533
C25: O11 1.217, N16 1.345, C22 1.533

Double bonds: C6=C14, C7=C17, O11=C25

SMILES: C=C[C@@H](O/C=C\CCO)C(N)=O

Atoms in the order of the SMILES: C17, C7, C22, O2, C14, C6, C1, C20, O4, C25, N16, O11

atom x y z
O1 0.213 1.963 -1.003
H2 -0.883 -1.797 0.364
O3 -1.427 0.290 -1.036
H4 -1.894 0.961 -1.538
H5 1.710 -0.137 0.309
H6 1.059 2.211 -0.633
B7 -0.215 0.728 -0.606
C8 0.070 -1.500 0.777
S9 -0.027 -0.217 2.044
C10 0.628 -0.204 0.325
H11 0.765 -2.297 0.996

Bonds of each atom but hydrogen, with their lengths:
O1: H6 0.956, B7 1.366
O3: H4 0.959, B7 1.359
B7: O1 1.366, O3 1.359, C10 1.564
C8: H2 1.080, S9 1.806, C10 1.482, H11 1.080
S9: C8 1.806, C10 1.840
C10: H5 1.084, B7 1.564, C8 1.482, S9 1.840

SMILES: OB(O)[C@@H]1CS1

Atoms in the order of the SMILES: O1, B7, O3, C10, C8, S9